# Computed effects of one substituent (isolated molecules, 298.15 K, machine-learned potential, ±0.02 eV)

## Addition of methanol to the carbonyl group with CO

substituent	molecule	product	reaction enthalpy (eV)
trifluoromethoxy	N#CCC(C=O)COC(F)(F)F	COC(O)C(CC#N)COC(F)(F)F	-0.619
dihydroxyboryl	N#CCC(C=O)CB(O)O	COC(O)C(CC#N)CB(O)O	-0.587
4-(trifluoromethyl)phenyl	N#CCC(C=O)Cc1ccc(C(F)(F)F)cc1	COC(O)C(CC#N)Cc1ccc(C(F)(F)F)cc1	-0.582
phenyl	N#CCC(C=O)Cc1ccccc1	COC(O)C(CC#N)Cc1ccccc1	-0.580
H	CC(C=O)CC#N	COC(O)C(C)CC#N	-0.559
cyclopropyl	N#CCC(C=O)CC1CC1	COC(O)C(CC#N)CC1CC1	-0.553
trimethylsilyl	C[Si](C)(C)CC(C=O)CC#N	COC(O)C(CC#N)C[Si](C)(C)C	-0.532

## Bond dissociation enthalpy

substituent	molecule	product	bond dissociation enthalpy (eV)
carbamoyl	NC(=O)c1ccc2ccc(C(N)=O)nc2c1	NC(=O)c1[c]c2nc(C(N)=O)ccc2cc1 + [H]	4.897
tert-butyl	CC(C)(C)c1ccc2ccc(C(N)=O)nc2c1	CC(C)(C)c1[c]c2nc(C(N)=O)ccc2cc1 + [H]	4.922
acetyl	CC(=O)c1ccc2ccc(C(N)=O)nc2c1	CC(=O)c1[c]c2nc(C(N)=O)ccc2cc1 + [H]	4.940
dimethylamino	CN(C)c1ccc2ccc(C(N)=O)nc2c1	CN(C)c1[c]c2nc(C(N)=O)ccc2cc1 + [H]	4.942
methylthio	CSc1ccc2ccc(C(N)=O)nc2c1	CSc1[c]c2nc(C(N)=O)ccc2cc1 + [H]	4.963
cyclopropyl	NC(=O)c1ccc2ccc(C3CC3)cc2n1	NC(=O)c1ccc2ccc(C3CC3)[c]c2n1 + [H]	4.968
isopropyl	CC(C)c1ccc2ccc(C(N)=O)nc2c1	CC(C)c1[c]c2nc(C(N)=O)ccc2cc1 + [H]	4.970
ethyl	CCc1ccc2ccc(C(N)=O)nc2c1	CCc1[c]c2nc(C(N)=O)ccc2cc1 + [H]	4.974
aminomethyl	NCc1ccc2ccc(C(N)=O)nc2c1	NCc1[c]c2nc(C(N)=O)ccc2cc1 + [H]	4.975
H	NC(=O)c1ccc2ccccc2n1	NC(=O)c1ccc2ccc[c]c2n1 + [H]	4.977
methyl	Cc1ccc2ccc(C(N)=O)nc2c1	Cc1[c]c2nc(C(N)=O)ccc2cc1 + [H]	4.977
hydroxymethyl	NC(=O)c1ccc2ccc(CO)cc2n1	NC(=O)c1ccc2ccc(CO)[c]c2n1 + [H]	4.979
mercapto	NC(=O)c1ccc2ccc(S)cc2n1	NC(=O)c1ccc2ccc(S)[c]c2n1 + [H]	4.985
vinyl	C=Cc1ccc2ccc(C(N)=O)nc2c1	C=Cc1[c]c2nc(C(N)=O)ccc2cc1 + [H]	4.992
methoxy	COc1ccc2ccc(C(N)=O)nc2c1	COc1[c]c2nc(C(N)=O)ccc2cc1 + [H]	4.995
acetamido	CC(=O)Nc1ccc2ccc(C(N)=O)nc2c1	CC(=O)Nc1[c]c2nc(C(N)=O)ccc2cc1 + [H]	5.004
formyl	NC(=O)c1ccc2ccc(C=O)cc2n1	NC(=O)c1ccc2ccc(C=O)[c]c2n1 + [H]	5.009
acetoxy	CC(=O)Oc1ccc2ccc(C(N)=O)nc2c1	CC(=O)Oc1[c]c2nc(C(N)=O)ccc2cc1 + [H]	5.013
amino	NC(=O)c1ccc2ccc(N)cc2n1	NC(=O)c1ccc2ccc(N)[c]c2n1 + [H]	5.015
hydroxy	NC(=O)c1ccc2ccc(O)cc2n1	NC(=O)c1ccc2ccc(O)[c]c2n1 + [H]	5.019
methoxycarbonyl	COC(=O)c1ccc2ccc(C(N)=O)nc2c1	COC(=O)c1[c]c2nc(C(N)=O)ccc2cc1 + [H]	5.021
carboxy	NC(=O)c1ccc2ccc(C(=O)O)cc2n1	NC(=O)c1ccc2ccc(C(=O)O)[c]c2n1 + [H]	5.028
bromo	NC(=O)c1ccc2ccc(Br)cc2n1	NC(=O)c1ccc2ccc(Br)[c]c2n1 + [H]	5.032
ethynyl	C#Cc1ccc2ccc(C(N)=O)nc2c1	C#Cc1[c]c2nc(C(N)=O)ccc2cc1 + [H]	5.036
trifluoromethyl	NC(=O)c1ccc2ccc(C(F)(F)F)cc2n1	NC(=O)c1ccc2ccc(C(F)(F)F)[c]c2n1 + [H]	5.048
methylsulfonyl	CS(=O)(=O)c1ccc2ccc(C(N)=O)nc2c1	CS(=O)(=O)c1[c]c2nc(C(N)=O)ccc2cc1 + [H]	5.053
chloro	NC(=O)c1ccc2ccc(Cl)cc2n1	NC(=O)c1ccc2ccc(Cl)[c]c2n1 + [H]	5.056
cyano	N#Cc1ccc2ccc(C(N)=O)nc2c1	N#Cc1[c]c2nc(C(N)=O)ccc2cc1 + [H]	5.058
fluoro	NC(=O)c1ccc2ccc(F)cc2n1	NC(=O)c1ccc2ccc(F)[c]c2n1 + [H]	5.099
nitro	NC(=O)c1ccc2ccc([N+](=O)[O-])cc2n1	NC(=O)c1ccc2ccc([N+](=O)[O-])[c]c2n1 + [H]	5.105

## Proton affinity

substituent	molecule	product	proton affinity (eV)
nitro	COCC(=O)N(C)C[N+](=O)[O-]	COCC(=[OH+])N(C)C[N+](=O)[O-]	9.113
cyano	COCC(=O)N(C)CC#N	COCC(=[OH+])N(C)CC#N	9.227
fluoro	COCC(=O)N(C)CF	COCC(=[OH+])N(C)CF	9.304
chloro	COCC(=O)N(C)CCl	COCC(=[OH+])N(C)CCl	9.340
bromo	COCC(=O)N(C)CBr	COCC(=[OH+])N(C)CBr	9.341
trifluoromethyl	COCC(=O)N(C)CC(F)(F)F	COCC(=[OH+])N(C)CC(F)(F)F	9.363
methylsulfonyl	COCC(=O)N(C)CS(C)(=O)=O	COCC(=[OH+])N(C)CS(C)(=O)=O	9.398
hydroxy	COCC(=O)N(C)CO	COCC(=[OH+])N(C)CO	9.461
mercapto	COCC(=O)N(C)CS	COCC(=[OH+])N(C)CS	9.496
acetoxy	COCC(=O)N(C)COC(C)=O	COCC(=[OH+])N(C)COC(C)=O	9.585
methylthio	COCC(=O)N(C)CSC	COCC(=[OH+])N(C)CSC	9.587
carboxy	COCC(=O)N(C)CC(=O)O	COCC(=[OH+])N(C)CC(=O)O	9.588
formyl	COCC(=O)N(C)CC=O	COCC(=[OH+])N(C)CC=O	9.593
ethynyl	C#CCN(C)C(=O)COC	C#CCN(C)C(=[OH+])COC	9.623
methoxy	COCC(=O)N(C)COC	COCC(=[OH+])N(C)COC	9.632
carbamoyl	COCC(=O)N(C)CC(N)=O	COCC(=[OH+])N(C)CC(N)=O	9.666
methoxycarbonyl	COCC(=O)N(C)CC(=O)OC	COCC(=[OH+])N(C)CC(=O)OC	9.678
acetyl	COCC(=O)N(C)CC(C)=O	COCC(=[OH+])N(C)CC(C)=O	9.691
H	COCC(=O)N(C)C	COCC(=[OH+])N(C)C	9.714
amino	COCC(=O)N(C)CN	COCC(=[OH+])N(C)CN	9.719
vinyl	C=CCN(C)C(=O)COC	C=CCN(C)C(=[OH+])COC	9.740
methyl	CCN(C)C(=O)COC	CCN(C)C(=[OH+])COC	9.774
phenyl	COCC(=O)N(C)Cc1ccccc1	COCC(=[OH+])N(C)Cc1ccccc1	9.789
cyclopropyl	COCC(=O)N(C)CC1CC1	COCC(=[OH+])N(C)CC1CC1	9.810
ethyl	CCCN(C)C(=O)COC	CCCN(C)C(=[OH+])COC	9.818
hydroxymethyl	COCC(=O)N(C)CCO	COCC(=[OH+])N(C)CCO	9.819
dimethylamino	COCC(=O)N(C)CN(C)C	COCC(=[OH+])N(C)CN(C)C	9.823
tert-butyl	COCC(=O)N(C)CC(C)(C)C	COCC(=[OH+])N(C)CC(C)(C)C	9.826
acetamido	COCC(=O)N(C)CNC(C)=O	COCC(=[OH+])N(C)CNC(C)=O	9.842
isopropyl	COCC(=O)N(C)CC(C)C	COCC(=[OH+])N(C)CC(C)C	9.851
benzyl	COCC(=O)N(C)CCc1ccccc1	COCC(=[OH+])N(C)CCc1ccccc1	9.966